Proton affinities, calculated (gas phase, 298.15 K, ±2 kJ/mol)

**CSC1C=CCOO1**

| ion formed | atom | proton affinity (kJ/mol) |
| --- | --- | --- |
| C[SH+]C1C=CCOO1 | S | 851 |
| CSC1C=CCO[OH+]1 | O | 783 |

**CC(O)C(O)CN**

| ion formed | atom | proton affinity (kJ/mol) |
| --- | --- | --- |
| CC(O)C(O)C[NH3+] | N | 954 |

**C=CCC(N)CC#N**

| ion formed | atom | proton affinity (kJ/mol) |
| --- | --- | --- |
| C=CCC([NH3+])CC#N | N | 900 |
| C=CCC(N)CC#[NH+] | N | 818 |

**CC(=O)CSCN(C)C**

| ion formed | atom | proton affinity (kJ/mol) |
| --- | --- | --- |
| CC(=O)CSC[NH+](C)C | N | 992 |

**C1CC2OCNC2N1**

| ion formed | atom | proton affinity (kJ/mol) |
| --- | --- | --- |
| C1CC2OCNC2[NH2+]1 | N | 948 |
| C1CC2OC[NH2+]C2N1 | N | 935 |

**CP(C)c1ccncc1**

| ion formed | atom | proton affinity (kJ/mol) |
| --- | --- | --- |
| CP(C)c1cc[nH+]cc1 | N | 956 |
| C[PH+](C)c1ccncc1 | P | 934 |

**N#CC1CNCCO1**

| ion formed | atom | proton affinity (kJ/mol) |
| --- | --- | --- |
| N#CC1C[NH2+]CCO1 | N | 890 |
| [NH+]#CC1CNCCO1 | N | 802 |
| N#CC1CNCC[OH+]1 | O | 761 |

**C=CCC(O)(C#N)CC**

| ion formed | atom | proton affinity (kJ/mol) |
| --- | --- | --- |
| C=CCC(O)(C#[NH+])CC | N | 799 |
| C=CCC([OH2+])(C#N)CC | O | 760 |

**CCN1CCC(C)CC1**

| ion formed | atom | proton affinity (kJ/mol) |
| --- | --- | --- |
| CC[NH+]1CCC(C)CC1 | N | 981 |

**CC(=O)OC(=O)CCF**

| ion formed | atom | proton affinity (kJ/mol) |
| --- | --- | --- |
| CC(=O)OC(=[OH+])CCF | O | 828 |
| CC(=[OH+])OC(=O)CCF | O | 828 |

**CC(=O)CC(O)CCN**

| ion formed | atom | proton affinity (kJ/mol) |
| --- | --- | --- |
| CC(=O)CC(O)CC[NH3+] | N | 974 |